Electron affinities of radicals, calculated (gas phase, 298.15 K, from a machine-learned potential, ±0.6 kcal/mol)

radical	anion	electron affinity (kcal/mol)
C=CCC(=N[O])c1ccc(Cl)cc1	C=CCC(=N[O-])c1ccc(Cl)cc1	51.1
[CH2]S(=O)(=O)c1cncc(S(C)(=O)=O)c1	[CH2-]S(=O)(=O)c1cncc(S(C)(=O)=O)c1	68.0